Enthalpies of isomers, computed (gas phase, 298.15 K)

C10H11N3O5S (±0.3 kcal/mol):

| isomer | ΔH relative to the lowest isomer listed (kcal/mol) |
| --- | --- |
| COc1cccc(/C(C#N)=N/O)c1OCS(N)(=O)=O | 0.0 |
| COc1cccc(/C(C#N)=N\O)c1OCS(N)(=O)=O | 1.2 |

C17H22N4OS2 (±1 kcal/mol):

| isomer | ΔH relative to the lowest isomer listed (kcal/mol) |
| --- | --- |
| C=C(NC(=O)N[C@@H]1CN[C@@H]2CCS[C@H]3SCC[C@]321)c1cccnc1 | 0.0 |
| CC(C)[C@@H]1SC[C@@H](Cc2nnns2)C[C@@H]1NC(=O)c1ccccc1 | 9.9 |